Reaction energies (computed, isolated molecules, 298.15 K, machine-learned potential, ±2 kJ/mol)

reaction: type, ΔH (kJ/mol), ΔG (kJ/mol), log10 K
- N#CC(Cl)CB(O)O + O -> NC(=O)C(Cl)CB(O)O: addition of water to the C≡N bond, -100.4, -50.6, 8.9
- N#CC(Cl)CB(O)O + ClCl -> N#CC(Cl)C(Cl)B(O)O + Cl: chlorination of a saturated carbon, -107.9, -105.8, 18.5
- N#CC(Cl)CB(O)O + C -> C#N + CC(Cl)CB(O)O: exchange of groups with methane, 12.2, 10.0, -1.7
- N#CC(Cl)CB(O)O + O -> N#CC(O)CB(O)O + Cl: exchange of chlorine for hydroxyl, 6.6, 9.8, -1.7
- N#CCC(Cl)C#N + ClCl -> N#CC(Cl)C(Cl)C#N + Cl: chlorination of a saturated carbon, -88.5, -86.0, 15.1
- N#CCC(Cl)C#N + C -> CCC#N + N#CCCl: exchange of groups with methane, 1.3, -7.3, 1.3
- N#CCC(Cl)C#N -> N#CC=CC#N + Cl: loss of hydrogen chloride, 33.4, -8.7, 1.5
- N#CCC(Cl)C#N + O -> N#CCC(Cl)C(N)=O: addition of water to the C≡N bond, -105.6, -57.5, 10.1
- N#CCC(Cl)CC(F)F + ClCl -> N#CCC(Cl)(Cl)CC(F)F + Cl: chlorination of a saturated carbon, -99.8, -95.3, 16.7
- N#CCC(Cl)CC(F)F + C -> CCC(F)F + N#CCCCl: exchange of groups with methane, 17.0, 6.6, -1.2
- N#CCC(Cl)CC(F)F -> N#CCC=CC(F)F + Cl: loss of hydrogen chloride, 69.0, 23.5, -4.1
- N#CCC(Cl)CC(F)F + ClCl -> N#CC(Cl)C(Cl)CC(F)F + Cl: chlorination of a saturated carbon, -91.7, -88.7, 15.5
- N#CCC(Cl)CO + O -> N#CCC(O)CO + Cl: exchange of chlorine for hydroxyl, 11.8, 14.3, -2.5
- N#CCC(Cl)CO -> N#CCC=CO + Cl: loss of hydrogen chloride, 51.9, 7.1, -1.2
- N#CCC(Cl)CO + ClCl -> N#CC(Cl)C(Cl)CO + Cl: chlorination of a saturated carbon, -93.1, -90.2, 15.8
- N#CCC(Cl)CO -> N#CCC(Cl)C=O + [H][H]: loss of hydrogen from the alcohol, 92.6, 54.1, -9.5
- N#CCC(Cl)Cl + O -> NC(=O)CC(Cl)Cl: addition of water to the C≡N bond, -85.0, -38.4, 6.7
- N#CCC(Cl)Cl + O -> N#CCC(O)Cl + Cl: exchange of chlorine for hydroxyl, -8.8, -6.5, 1.1
- N#CCC(Cl)Cl -> N#CC=CCl + Cl: loss of hydrogen chloride, 46.6, 2.4, -0.4
- N#CCC(Cl)Cl + C -> C#N + CCC(Cl)Cl: exchange of groups with methane, 21.0, 19.7, -3.5
- N#CCCC(Cl)c1cccs1 + ClCl -> N#CCC(Cl)C(Cl)c1cccs1 + Cl: chlorination of a saturated carbon, -112.0, -108.8, 19.1
- N#CCCC(Cl)c1cccs1 + C -> C#N + CCCC(Cl)c1cccs1: exchange of groups with methane, 41.7, 38.2, -6.7
- N#CCCC(Cl)c1cccs1 + O[N+](=O)[O-] -> N#CCCC(Cl)c1cc([N+](=O)[O-])cs1 + O: nitration of the aromatic ring with nitric acid, -115.0, -108.5, 19.0
- N#CCCC(Cl)c1cccs1 -> N#CCC=Cc1cccs1 + Cl: loss of hydrogen chloride, 50.0, 3.5, -0.6
- N#Cc1ccc(C(Cl)CBr)cc1 + Cl -> N#Cc1ccc(C(Cl)CCl)cc1 + Br: exchange of bromine for chlorine, 9.9, 9.2, -1.6
- N#Cc1ccc(C(Cl)CBr)cc1 -> C=C(Cl)c1ccc(C#N)cc1 + Br: loss of hydrogen bromide, 60.4, 15.2, -2.7
- N#Cc1ccc(C(Cl)CBr)cc1 + ClCl -> N#Cc1ccc(C(Cl)(Cl)CBr)cc1 + Cl: chlorination of a saturated carbon, -100.0, -95.3, 16.7
- N#Cc1ccc(C(Cl)CBr)cc1 + N -> N#Cc1ccc(C(Cl)CN)cc1 + Br: exchange of bromine for amino, 13.8, 15.2, -2.7
- N#Cc1ccc(C(Cl)CS)cc1 + O -> NC(=O)c1ccc(C(Cl)CS)cc1: addition of water to the C≡N bond, -74.9, -27.0, 4.7
- N#Cc1ccc(C(Cl)CS)cc1 + ClCl -> N#Cc1ccc(C(Cl)(Cl)CS)cc1 + Cl: chlorination of a saturated carbon, -102.0, -97.6, 17.1
- N#Cc1ccc(C(Cl)CS)cc1 + C -> CC(Cl)c1ccc(C#N)cc1 + CS: exchange of groups with methane, 15.8, 6.1, -1.1
- N#Cc1ccc(C(Cl)CS)cc1 -> N#Cc1ccc(C=CS)cc1 + Cl: loss of hydrogen chloride, 47.9, 1.5, -0.3